Conformers (computed, isolated molecules, atoms numbered as in the SMILES, hydrogens last, ±0.4 kJ/mol):

CC[C@H](c1ccccc1)C(C)C:

| conformer | shape | relative energy (kJ/mol) |
| --- | --- | --- |
| 1 | C1-C2-C3-C4 -56°; C2-C3-C4-C5 -63°; C2-C3-C10-C11 -55° | 0.00 |
| 2 | C1-C2-C3-C4 -63°; C2-C3-C4-C5 -48°; C2-C3-C10-C11 63° | 1.74 |
| 3 | C1-C2-C3-C4 70°; C2-C3-C4-C5 -86°; C2-C3-C10-C11 -52° | 4.43 |
| 4 | C1-C2-C3-C4 -138°; C2-C3-C4-C5 118°; C2-C3-C10-C11 -177° | 9.97 |

CC[C@H](c1ccccc1)P(C)C:

| conformer | shape | relative energy (kJ/mol) |
| --- | --- | --- |
| 1 | C1-C2-C3-C4 -61°; C2-C3-C4-C5 -61°; C2-C3-P10-C11 -173° | 0.00 |
| 2 | C1-C2-C3-C4 -60°; C2-C3-C4-C5 -43°; C2-C3-P10-C11 77° | 2.25 |
| 3 | C1-C2-C3-C4 -162°; C2-C3-C4-C5 -40°; C2-C3-P10-C11 -179° | 5.51 |
| 4 | C1-C2-C3-C4 65°; C2-C3-C4-C5 -82°; C2-C3-P10-C11 -65° | 7.23 |
| 5 | C1-C2-C3-C4 -60°; C2-C3-C4-C5 -39°; C2-C3-P10-C11 55° | 9.84 |

CC[C@H](c1ccccc1)c1ccc(F)cc1:

| conformer | shape | relative energy (kJ/mol) |
| --- | --- | --- |
| 1 | C1-C2-C3-C4 -63°; C2-C3-C4-C5 -67°; C2-C3-C10-C11 -164° | 0.00 |
| 2 | C1-C2-C3-C4 -172°; C2-C3-C4-C5 -87°; C2-C3-C10-C11 34° | 1.24 |
| 3 | C1-C2-C3-C4 71°; C2-C3-C4-C5 -176°; C2-C3-C10-C11 -88° | 6.56 |

CC[C@H](c1ccccc1)c1cccs1:

| conformer | shape | relative energy (kJ/mol) |
| --- | --- | --- |
| 1 | C1-C2-C3-C4 -171°; C2-C3-C4-C5 147°; C2-C3-C10-C11 -119° | 0.00 |
| 2 | C1-C2-C3-C4 -60°; C2-C3-C4-C5 -44°; C2-C3-C10-C11 -123° | 0.67 |
| 3 | C1-C2-C3-C4 60°; C2-C3-C4-C5 -85°; C2-C3-C10-C11 -17° | 3.63 |
| 4 | C1-C2-C3-C4 72°; C2-C3-C4-C5 -177°; C2-C3-C10-C11 97° | 6.85 |
| 5 | C1-C2-C3-C4 76°; C2-C3-C4-C5 -1°; C2-C3-C10-C11 -76° | 8.45 |

CN(C)[C@H](C(N)=O)c1ccccc1:

| conformer | shape | relative energy (kJ/mol) |
| --- | --- | --- |
| 1 | C1-N2-C4-C5 176°; N2-C4-C5-N6 -37°; C4-C5-N6-H21 180°; N2-C4-C8-C9 -141° | 0.00 |
| 2 | C1-N2-C4-C5 174°; N2-C4-C5-N6 -35°; C4-C5-N6-H21 178°; N2-C4-C8-C9 48° | 0.10 |
| 3 | C1-N2-C4-C5 75°; N2-C4-C5-N6 27°; C4-C5-N6-H21 176°; N2-C4-C8-C9 -91° | 3.06 |

CN(C)[C@H](CCl)c1ccccc1:

| conformer | shape | relative energy (kJ/mol) |
| --- | --- | --- |
| 1 | C1-N2-C4-C5 -170°; N2-C4-C5-Cl6 -56°; N2-C4-C7-C8 -142° | 0.00 |
| 2 | C1-N2-C4-C5 71°; N2-C4-C5-Cl6 169°; N2-C4-C7-C8 -97° | 2.13 |
| 3 | C1-N2-C4-C5 -167°; N2-C4-C5-Cl6 59°; N2-C4-C7-C8 80° | 4.75 |
| 4 | C1-N2-C4-C5 60°; N2-C4-C5-Cl6 162°; N2-C4-C7-C8 -55° | 6.11 |
| 5 | C1-N2-C4-C5 55°; N2-C4-C5-Cl6 70°; N2-C4-C7-C8 -66° | 11.99 |